# Calculated isomers of C9H11N (isolated molecules, 298.15 K, ±0.5 kcal/mol)

| isomer | ΔH relative to the lowest isomer listed (kcal/mol) |
| --- | --- |
| C#CC/C=C/C=N/C1CC1 | 87.5 |
| C#C[C@@H]1CCC[C@@H](C#C)N1 | 86.5 |
| C=CCC=C=CCCC#N | 60.0 |
| C#C[C@@H]1CCC[C@@H](C#N)C1 | 41.2 |
| c1cc(C2CCC2)ccn1 | 24.3 |
| c1ccc(C2CCC2)nc1 | 22.4 |
| Cc1ccc(CC=N)cc1 | 10.5 |
| c1ccc2c(c1)CCCN2 | 0.0 |